Computed electron affinities of radicals (gas phase, 298.15 K, ±2 kJ/mol)

radical	anion	electron affinity (kJ/mol)
N=C(C[S])c1cccs1	N=C(C[S-])c1cccs1	262